**Conformers, computed (gas phase, atoms numbered as in the SMILES, hydrogens last, machine-learned potential, ±0.1 kcal/mol)**

C=C/C=C(/Oc1ccccc1)C(=O)OC(C)=O

| conformer | shape | ΔE (kcal/mol) |
| --- | --- | --- |
| 1 | C1-C2-C3-C4 180°; C3-C4-O5-C6 -23°; C4-O5-C6-C7 -66°; C3-C4-C12-O13 -21°; C4-C12-O14-C15 -54° | 0.00 |
| 2 | C1-C2-C3-C4 180°; C3-C4-O5-C6 -128°; C4-O5-C6-C7 -158°; C3-C4-C12-O13 18°; C4-C12-O14-C15 -139° | 0.54 |
| 3 | C1-C2-C3-C4 179°; C3-C4-O5-C6 -126°; C4-O5-C6-C7 21°; C3-C4-C12-O13 13°; C4-C12-O14-C15 -135° | 0.55 |
| 4 | C1-C2-C3-C4 -180°; C3-C4-O5-C6 -128°; C4-O5-C6-C7 30°; C3-C4-C12-O13 27°; C4-C12-O14-C15 -164° | 0.87 |
| 5 | C1-C2-C3-C4 180°; C3-C4-O5-C6 -120°; C4-O5-C6-C7 -161°; C3-C4-C12-O13 18°; C4-C12-O14-C15 172° | 2.32 |

C=C/C=C(\Oc1ccccc1)C(=O)OC(C)=O

| conformer | shape | ΔE (kcal/mol) |
| --- | --- | --- |
| 1 | C1-C2-C3-C4 -179°; C3-C4-O5-C6 -116°; C4-O5-C6-C7 15°; C3-C4-C12-O13 17°; C4-C12-O14-C15 61° | 0.00 |
| 2 | C1-C2-C3-C4 179°; C3-C4-O5-C6 125°; C4-O5-C6-C7 -29°; C3-C4-C12-O13 -18°; C4-C12-O14-C15 163° | 0.44 |
| 3 | C1-C2-C3-C4 179°; C3-C4-O5-C6 119°; C4-O5-C6-C7 -22°; C3-C4-C12-O13 -10°; C4-C12-O14-C15 -158° | 0.96 |
| 4 | C1-C2-C3-C4 179°; C3-C4-O5-C6 119°; C4-O5-C6-C7 160°; C3-C4-C12-O13 172°; C4-C12-O14-C15 168° | 0.99 |
| 5 | C1-C2-C3-C4 -180°; C3-C4-O5-C6 114°; C4-O5-C6-C7 -18°; C3-C4-C12-O13 -7°; C4-C12-O14-C15 -172° | 1.43 |

C=C/C=C(/Oc1ccccc1)C(=O)S(C)(=O)=O

| conformer | shape | ΔE (kcal/mol) |
| --- | --- | --- |
| 1 | C1-C2-C3-C4 180°; C3-C4-O5-C6 -32°; C4-O5-C6-C7 121°; C3-C4-C12-O13 -22°; C4-C12-S14-C15 -168° | 0.00 |
| 2 | C1-C2-C3-C4 -179°; C3-C4-O5-C6 -97°; C4-O5-C6-C7 -173°; C3-C4-C12-O13 18°; C4-C12-S14-C15 175° | 0.87 |
| 3 | C1-C2-C3-C4 180°; C3-C4-O5-C6 28°; C4-O5-C6-C7 -114°; C3-C4-C12-O13 34°; C4-C12-S14-C15 -77° | 1.99 |
| 4 | C1-C2-C3-C4 179°; C3-C4-O5-C6 -140°; C4-O5-C6-C7 -146°; C3-C4-C12-O13 45°; C4-C12-S14-C15 -123° | 2.24 |
| 5 | C1-C2-C3-C4 178°; C3-C4-O5-C6 -22°; C4-O5-C6-C7 -70°; C3-C4-C12-O13 -93°; C4-C12-S14-C15 157° | 3.81 |

C=C/C=C(\Oc1ccccc1)C(=O)S(C)(=O)=O

| conformer | shape | ΔE (kcal/mol) |
| --- | --- | --- |
| 1 | C1-C2-C3-C4 -179°; C3-C4-O5-C6 -122°; C4-O5-C6-C7 -158°; C3-C4-C12-O13 -166°; C4-C12-S14-C15 -180° | 0.00 |
| 2 | C1-C2-C3-C4 -178°; C3-C4-O5-C6 86°; C4-O5-C6-C7 -9°; C3-C4-C12-O13 -7°; C4-C12-S14-C15 179° | 2.47 |
| 3 | C1-C2-C3-C4 178°; C3-C4-O5-C6 -75°; C4-O5-C6-C7 174°; C3-C4-C12-O13 -1°; C4-C12-S14-C15 -176° | 2.47 |
| 4 | C1-C2-C3-C4 -4°; C3-C4-O5-C6 -124°; C4-O5-C6-C7 25°; C3-C4-C12-O13 -165°; C4-C12-S14-C15 179° | 2.89 |

C=C/C=C(/Oc1ccccc1)C(=O)[Si](C)(C)C

| conformer | shape | ΔE (kcal/mol) |
| --- | --- | --- |
| 1 | C1-C2-C3-C4 180°; C3-C4-O5-C6 128°; C4-O5-C6-C7 -20°; C3-C4-C12-O13 -35°; C4-C12-Si14-C15 -20° | 0.00 |
| 2 | C1-C2-C3-C4 -180°; C3-C4-O5-C6 -14°; C4-O5-C6-C7 111°; C3-C4-C12-O13 -19°; C4-C12-Si14-C15 -49° | 0.79 |
| 3 | C1-C2-C3-C4 -179°; C3-C4-O5-C6 -33°; C4-O5-C6-C7 -47°; C3-C4-C12-O13 -13°; C4-C12-Si14-C15 -172° | 0.84 |

C=C/C=C(\Oc1ccccc1)C(=O)[Si](C)(C)C

| conformer | shape | ΔE (kcal/mol) |
| --- | --- | --- |
| 1 | C1-C2-C3-C4 180°; C3-C4-O5-C6 123°; C4-O5-C6-C7 162°; C3-C4-C12-O13 -25°; C4-C12-Si14-C15 -146° | 0.00 |
| 2 | C1-C2-C3-C4 -179°; C3-C4-O5-C6 -124°; C4-O5-C6-C7 30°; C3-C4-C12-O13 -172°; C4-C12-Si14-C15 176° | 1.49 |